Isomers, calculated (isolated molecules, 298.15 K):

C8H17NOSi (±0.5 kcal/mol):

| isomer | enthalpy above the lowest of these (kcal/mol) |
| --- | --- |
| C[Si](C)(C)/C=C/[C@H](C=O)CN | 23.8 |
| CC(=O)N/C(C)=C\[Si](C)(C)C | 0.0 |

C12H13FN4O (±0.8 kcal/mol):

| isomer | enthalpy above the lowest of these (kcal/mol) |
| --- | --- |
| Fc1c[nH]nc1CN[C@H]1CCOc2ncccc21 | 11.1 |
| CC(C)C(=O)c1ccc2nc(NN)cnc2c1F | 0.0 |

C11H16O3S (±0.2 kcal/mol):

| isomer | enthalpy above the lowest of these (kcal/mol) |
| --- | --- |
| C#C[C@H]1CC[C@H](C(C)=O)C[C@H]1S(C)(=O)=O | 0.8 |
| C#C[C@H]1CC[C@H](C(C)=O)C[C@@H]1S(C)(=O)=O | 0.5 |
| C#C[C@H]1CC[C@@H](C(C)=O)C[C@H]1S(C)(=O)=O | 0.2 |
| C#C[C@H]1CC[C@@H](C(C)=O)C[C@@H]1S(C)(=O)=O | 0.0 |

C13H18BNO3 (±0.3 kcal/mol):

| isomer | enthalpy above the lowest of these (kcal/mol) |
| --- | --- |
| OB(O)[C@H]1C[C@H]2[C@H](OCc3ccccc3)N[C@H]2C1 | 4.3 |
| OB(O)[C@H]1C[C@H]2[C@@H](C1)N[C@H]2OCc1ccccc1 | 1.9 |
| OB(O)[C@H]1C[C@H]2[C@@H](C1)N[C@@H]2OCc1ccccc1 | 0.0 |

C14H17F3O (±0.8 kcal/mol):

| isomer | enthalpy above the lowest of these (kcal/mol) |
| --- | --- |
| CC(C)(C)/C=C/[C@H](O)c1ccc(C(F)(F)F)cc1 | 20.6 |
| CC(C)(C)/C=C(\O)Cc1ccc(C(F)(F)F)cc1 | 17.5 |
| CO[C@@H]1CC[C@H](c2ccc(C(F)(F)F)cc2)CC1 | 14.3 |
| OCC[C@H]1CC[C@@H](c2ccc(C(F)(F)F)cc2)C1 | 12.5 |
| CC(C)(C)[C@H](C=O)Cc1ccc(C(F)(F)F)cc1 | 12.2 |
| CC(C)(OC(F)(F)F)c1ccc2c(c1)CCCC2 | 0.1 |
| Cc1ccc([C@@H]2CC[C@H](OC(F)(F)F)CC2)cc1 | 0.0 |

C11H16O2Si (±0.2 kcal/mol):

| isomer | enthalpy above the lowest of these (kcal/mol) |
| --- | --- |
| C[Si](C)(C)O/C=C/Oc1ccccc1 | 2.5 |
| C[Si](C)(C)O/C=C\Oc1ccccc1 | 0.0 |